Reaction energies (calculated, gas phase, 298.15 K, from a machine-learned potential, ±3 kJ/mol)

reaction: reaction enthalpy (kJ/mol); Gibbs energy of reaction (kJ/mol)
- O=C1CCC(F)CC1Br + N ⇌ NC1CC(F)CCC1=O + Br: 4; 5
- NC(=O)CNC(=O)c1cccc(O)c1 + O ⇌ NCC(N)=O + O=C(O)c1cccc(O)c1: 23; 14
- CC(=O)NC1CC(S(C)(=O)=O)CCC1N(C)C + ClCl ⇌ CC(=O)NC1CC(Cl)(S(C)(=O)=O)CCC1N(C)C + Cl: -119; -115
- CC(C)(C)C=CCO + Cl ⇌ CC(C)(C)C(Cl)CCO: -65; -18